Proton affinities (computed, isolated molecules, 298.15 K, machine-learned potential, ±2 kJ/mol)

NCC1CCCC1OO:

ion formed	atom	proton affinity (kJ/mol)
[NH3+]CC1CCCC1OO	N	950

COC(C(=O)O)C(=O)O:

ion formed	atom	proton affinity (kJ/mol)
COC(C(=O)O)C(O)=[OH+]	O	824
C[OH+]C(C(=O)O)C(=O)O	O	786

COC[Si](C)(CCC(C#N)=Nc1nnsn1)c1snnc1C#N:

ion formed	atom	proton affinity (kJ/mol)
COC[Si](C)(CCC(C#N)=Nc1nsn[nH+]1)c1snnc1C#N	N	905
COC[Si](C)(CCC(C#N)=Nc1nnsn1)c1sn[nH+]c1C#N	N	889
COC[Si](C)(CCC(C#N)=[NH+]c1nnsn1)c1snnc1C#N	N	882
COC[Si](C)(CCC(C#N)=Nc1nnsn1)c1s[nH+]nc1C#N	N	877
COC[Si](C)(CCC(C#N)=Nc1nns[nH+]1)c1snnc1C#N	N	852
COC[Si](C)(CCC(C#N)=Nc1nnsn1)c1snnc1C#[NH+]	N	830
COC[Si](C)(CCC(C#N)=Nc1n[nH+]sn1)c1snnc1C#N	N	826
COC[Si](C)(CCC(C#[NH+])=Nc1nnsn1)c1snnc1C#N	N	784

FC(F)(F)c1cccc(NCCl)c1:

ion formed	atom	proton affinity (kJ/mol)
FC(F)(F)c1cccc([NH2+]CCl)c1	N	843

C=C([SiH3])COC=CN:

ion formed	atom	proton affinity (kJ/mol)
C=C([SiH3])COC=C[NH3+]	N	915